# Conformers (calculated, isolated molecules, atoms numbered as in the SMILES, hydrogens last, from a machine-learned potential, ±0.004 eV)

## CO[C@@H]1[C@@H](Br)C[C@](Br)([C@](C)(O)c2ncn[nH]2)[C@H]1Br

conformer  shape                                                                                                          ΔE (eV)
1          C1-O2-C3-C4 -80°; C6-C7-C9-C10 60°; C7-C9-O11-H29 -124°; C7-C9-C12-N13 120°; hydrogen bond O11-H···N13 1.96 Å  0.000
2          C1-O2-C3-C4 -79°; C6-C7-C9-C10 -178°; C7-C9-O11-H29 61°; C7-C9-C12-N13 -62°                                    0.030
3          C1-O2-C3-C4 -79°; C6-C7-C9-C10 -69°; C7-C9-O11-H29 47°; C7-C9-C12-N13 -74°                                     0.070

## CO[C@@H]1[C@@H](N(C#N)[C@@H](C)N)[C@@H](C)N[C@H]1Br

conformer  shape                                                                      ΔE (eV)
1          C1-O2-C3-C4 -168°; C3-C4-N5-C6 174°; C4-N5-C8-C9 176°; N5-C8-N10-H25 -62°  0.000
2          C1-O2-C3-C4 -165°; C3-C4-N5-C6 35°; C4-N5-C8-C9 76°; N5-C8-N10-H25 51°     0.067
3          C1-O2-C3-C4 -166°; C3-C4-N5-C6 35°; C4-N5-C8-C9 173°; N5-C8-N10-H25 -77°   0.136
4          C1-O2-C3-C4 -173°; C3-C4-N5-C6 55°; C4-N5-C8-C9 70°; N5-C8-N10-H25 -70°    0.234